Reaction enthalpies from bond strengths (computed, isolated molecules, 298.15 K, bond dissociation enthalpies in kJ/mol, ±2 kJ/mol):

C=CCN(C)C(=O)CC(C)=O + water, O → allyl alcohol, C=CCO + CNC(=O)CC(C)=O
Broken: C-N in C=CCN(C)C(=O)CC(C)=O 324.7, O-H in water, O 496.4
Formed: C-O in allyl alcohol, C=CCO 331.2, N-H in CNC(=O)CC(C)=O 459.2
ΔH = 821.1 - 790.4 = 30.7 kJ/mol